# Conformers, calculated (gas phase, atoms numbered as in the SMILES, hydrogens last, ±0.1 kcal/mol)

## CC(=O)C[C@](O)(C#N)Cc1ccc(N)cc1

| conformer | shape | ΔE (kcal/mol) |
| --- | --- | --- |
| 1 | C1-C2-C4-C5 159°; C2-C4-C5-O6 58°; C4-C5-O6-H22 -53°; C4-C5-C9-C10 55°; C5-C9-C10-C11 80°; hydrogen bond O6-H···O3 1.94 Å | 0.00 |
| 2 | C1-C2-C4-C5 159°; C2-C4-C5-O6 59°; C4-C5-O6-H22 -54°; C4-C5-C9-C10 57°; C5-C9-C10-C11 -97°; hydrogen bond O6-H···O3 1.95 Å | 0.09 |
| 3 | C1-C2-C4-C5 161°; C2-C4-C5-O6 58°; C4-C5-O6-H22 -52°; C4-C5-C9-C10 -53°; C5-C9-C10-C11 -73°; hydrogen bond O6-H···O3 1.93 Å | 0.25 |
| 4 | C1-C2-C4-C5 -159°; C2-C4-C5-O6 -63°; C4-C5-O6-H22 56°; C4-C5-C9-C10 44°; C5-C9-C10-C11 75°; hydrogen bond O6-H···O3 2.02 Å | 0.54 |
| 5 | C1-C2-C4-C5 160°; C2-C4-C5-O6 58°; C4-C5-O6-H22 -54°; C4-C5-C9-C10 177°; C5-C9-C10-C11 -96°; hydrogen bond O6-H···O3 1.95 Å | 1.41 |

## CC(=O)C[C@](O)(C#N)Oc1ccccc1

| conformer | shape | ΔE (kcal/mol) |
| --- | --- | --- |
| 1 | C1-C2-C4-C5 -140°; C2-C4-C5-O6 -60°; C4-C5-O6-H21 43°; C4-C5-O9-C10 173°; C5-O9-C10-C11 -167°; hydrogen bond O6-H···O3 1.86 Å | 0.00 |
| 2 | C1-C2-C4-C5 -134°; C2-C4-C5-O6 -61°; C4-C5-O6-H21 41°; C4-C5-O9-C10 172°; C5-O9-C10-C11 14°; hydrogen bond O6-H···O3 1.86 Å | 0.02 |
| 3 | C1-C2-C4-C5 156°; C2-C4-C5-O6 55°; C4-C5-O6-H21 -47°; C4-C5-O9-C10 169°; C5-O9-C10-C11 20°; hydrogen bond O6-H···O3 1.86 Å | 1.16 |
| 4 | C1-C2-C4-C5 -153°; C2-C4-C5-O6 -61°; C4-C5-O6-H21 53°; C4-C5-O9-C10 38°; C5-O9-C10-C11 -116°; hydrogen bond O6-H···O3 1.93 Å | 2.10 |

## CC(=O)C[C@](O)(C#N)c1ccc([N+](=O)[O-])cc1

| conformer | shape | ΔE (kcal/mol) |
| --- | --- | --- |
| 1 | C1-C2-C4-C5 158°; C2-C4-C5-O6 58°; C4-C5-O6-H23 -52°; C4-C5-C9-C10 -100°; C11-C12-N13-O14 179°; hydrogen bond O6-H···O3 1.91 Å | 0.00 |
| 2 | C1-C2-C4-C5 -150°; C2-C4-C5-O6 -61°; C4-C5-O6-H23 46°; C4-C5-C9-C10 -112°; C11-C12-N13-O14 179°; hydrogen bond O6-H···O3 1.89 Å | 1.78 |
| 3 | C1-C2-C4-C5 176°; C2-C4-C5-O6 176°; C4-C5-O6-H23 -179°; C4-C5-C9-C10 -74°; C11-C12-N13-O14 1° | 3.45 |

## CC(=O)C[C@](O)([SiH3])C#N

| conformer | shape | ΔE (kcal/mol) |
| --- | --- | --- |
| 1 | C1-C2-C4-C5 -166°; C2-C4-C5-O6 -59°; C4-C5-O6-H15 57°; hydrogen bond O6-H···O3 1.98 Å | 0.00 |
| 2 | C1-C2-C4-C5 167°; C2-C4-C5-O6 59°; C4-C5-O6-H15 -58°; hydrogen bond O6-H···O3 2.00 Å | 1.88 |
| 3 | C1-C2-C4-C5 158°; C2-C4-C5-O6 170°; C4-C5-O6-H15 -168° | 1.89 |
| 4 | C1-C2-C4-C5 -150°; C2-C4-C5-O6 74°; C4-C5-O6-H15 -175° | 2.80 |

## CC(=O)CCC(O)(C#N)C#N

| conformer | shape | ΔE (kcal/mol) |
| --- | --- | --- |
| 1 | C1-C2-C4-C5 -164°; C2-C4-C5-C6 -69°; C4-C5-C6-O7 80°; C5-C6-O7-H19 -36°; hydrogen bond O7-H···O3 1.73 Å | 0.00 |
| 2 | C1-C2-C4-C5 -180°; C2-C4-C5-C6 -180°; C4-C5-C6-O7 -180°; C5-C6-O7-H19 -180° | 2.42 |
| 3 | C1-C2-C4-C5 -178°; C2-C4-C5-C6 179°; C4-C5-C6-O7 -60°; C5-C6-O7-H19 -178° | 2.56 |
| 4 | C1-C2-C4-C5 -97°; C2-C4-C5-C6 -48°; C4-C5-C6-O7 -42°; C5-C6-O7-H19 69°; hydrogen bond O7-H···O3 1.88 Å | 3.08 |

## CC(=O)CC[C@](O)(C#N)CN

| conformer | shape | ΔE (kcal/mol) |
| --- | --- | --- |
| 1 | C1-C2-C4-C5 178°; C2-C4-C5-C6 -178°; C4-C5-C6-O7 58°; C5-C6-O7-H19 159°; C5-C6-C10-N11 -172°; hydrogen bond O7-H···N11 2.12 Å | 0.00 |
| 2 | C1-C2-C4-C5 -172°; C2-C4-C5-C6 -66°; C4-C5-C6-O7 86°; C5-C6-O7-H19 -40°; C5-C6-C10-N11 -57°; hydrogen bond O7-H···O3 1.79 Å | 0.81 |
| 3 | C1-C2-C4-C5 -173°; C2-C4-C5-C6 -66°; C4-C5-C6-O7 86°; C5-C6-O7-H19 -41°; C5-C6-C10-N11 69°; hydrogen bond O7-H···O3 1.80 Å | 1.52 |
| 4 | C1-C2-C4-C5 67°; C2-C4-C5-C6 53°; C4-C5-C6-O7 -72°; C5-C6-O7-H19 160°; C5-C6-C10-N11 -174°; hydrogen bond O7-H···N11 2.12 Å | 1.89 |
| 5 | C1-C2-C4-C5 175°; C2-C4-C5-C6 -178°; C4-C5-C6-O7 175°; C5-C6-O7-H19 161°; C5-C6-C10-N11 -171°; hydrogen bond O7-H···N11 2.11 Å | 1.92 |